## Conformers (calculated, gas phase, atoms numbered as in the SMILES, hydrogens last, from a machine-learned potential, ±0.004 eV)

### CC(=O)Oc1cccc(/C=C\CC(N)=O)c1

conformer: shape | ΔE (eV)
1: C1-C2-O4-C5 -179°; C2-O4-C5-C6 129°; C8-C9-C10-C11 -130°; C10-C11-C12-C13 -119°; C11-C12-C13-N14 124°; hydrogen bond N14-H···O3 2.05 Å | 0.000
2: C1-C2-O4-C5 -179°; C2-O4-C5-C6 -128°; C8-C9-C10-C11 130°; C10-C11-C12-C13 118°; C11-C12-C13-N14 -125°; hydrogen bond N14-H···O3 2.05 Å | 0.000
3: C1-C2-O4-C5 180°; C2-O4-C5-C6 -124°; C8-C9-C10-C11 140°; C10-C11-C12-C13 -140°; C11-C12-C13-N14 155° | 0.107

### COCc1cc(O)[nH]n1

1: C1-O2-C3-C4 -68°; O2-C3-C4-C5 -57°; C5-C6-O7-H16 0° | 0.000
2: C1-O2-C3-C4 180°; O2-C3-C4-C5 -1°; C5-C6-O7-H16 -1° | 0.052
3: C1-O2-C3-C4 69°; O2-C3-C4-C5 -87°; C5-C6-O7-H16 -2° | 0.084
4: C1-O2-C3-C4 -66°; O2-C3-C4-C5 -57°; C5-C6-O7-H16 177° | 0.127
5: C1-O2-C3-C4 180°; O2-C3-C4-C5 1°; C5-C6-O7-H16 178° | 0.184

### CC(=O)C/C=C\OCC(F)(F)F

1: C1-C2-C4-C5 -78°; C2-C4-C5-C6 105°; C5-C6-O7-C8 -167°; C6-O7-C8-C9 89°; O7-C8-C9-F10 179° | 0.000
2: C1-C2-C4-C5 78°; C2-C4-C5-C6 -103°; C5-C6-O7-C8 169°; C6-O7-C8-C9 -87°; O7-C8-C9-F10 62° | 0.000
3: C1-C2-C4-C5 -81°; C2-C4-C5-C6 101°; C5-C6-O7-C8 159°; C6-O7-C8-C9 -85°; O7-C8-C9-F10 63° | 0.012
4: C1-C2-C4-C5 -171°; C2-C4-C5-C6 140°; C5-C6-O7-C8 172°; C6-O7-C8-C9 -88°; O7-C8-C9-F10 -178° | 0.020
5: C1-C2-C4-C5 177°; C2-C4-C5-C6 -147°; C5-C6-O7-C8 161°; C6-O7-C8-C9 173°; O7-C8-C9-F10 -61° | 0.039

### C=C(/C=C/Br)C(C)C

1: C1-C2-C3-C4 176°; C1-C2-C6-C7 -19° | 0.000
2: C1-C2-C3-C4 -41°; C1-C2-C6-C7 -8° | 0.068
3: C1-C2-C3-C4 -42°; C1-C2-C6-C7 -114° | 0.073
4: C1-C2-C3-C4 -180°; C1-C2-C6-C7 -116° | 0.076